**Reaction enthalpies from bond strengths (computed, isolated molecules, 298.15 K, bond dissociation enthalpies in kJ/mol, ±1.8 kJ/mol)**

FC1(Br)CCC1 + hydrogen chloride (Cl) -> FC1(Cl)CCC1 + hydrogen bromide (Br)
Broken: C-Br in FC1(Br)CCC1 300, Cl-H in hydrogen chloride (Cl) 431
Formed: C-Cl in FC1(Cl)CCC1 364, Br-H in hydrogen bromide (Br) 365
ΔH = 731 - 729 = 2 kJ/mol